# Bonds broken and formed, calculated (isolated molecules, 298.15 K, bond dissociation enthalpies in kcal/mol, machine-learned potential, ±0.5 kcal/mol)

CCc1cccnc1S + hydrogen, [H][H] → 2-mercaptopyridine, Sc1ccccn1 + ethane, CC
Broken: C-C in CCc1cccnc1S 103.9, H-H in hydrogen, [H][H] 104.1
Formed: C-H in 2-mercaptopyridine, Sc1ccccn1 113.5, C-H in ethane, CC 101.0
ΔH = 208.0 - 214.5 = -6.5 kcal/mol